Enthalpies of isomers (calculated, isolated molecules, 298.15 K)

**C4H7NO3 (±0.8 kJ/mol)**

isomer: relative enthalpy (kJ/mol)
O/N=C(\O)C[C@@H]1CO1: 0
O/N=C(/O)C[C@@H]1CO1: 17

**C4H7N3O2 (±1.7 kJ/mol)**

OCCOc1ncn[nH]1: 187
N#CN[C@@H](CN)C(=O)O: 117
CONC(=O)NCC#N: 280
NC(=O)[C@@H]1NC(=O)[C@@H]1N: 96
CN(C)N(C#N)C(=O)O: 229
NC[C@@H]1NC(=O)NC1=O: 0
N#CNC(=O)NCCO: 120
N[C@@H]1C(=O)NC(=O)[C@H]1N: 36

**C9H17F2N (±0.9 kJ/mol)**

CN(C)[C@H]1CC[C@H](C(F)F)CC1: 0
CN(C)[C@H]1CC[C@@H](C(F)F)CC1: 6